Isomers of C11H21OPS2 (computed, gas phase, 298.15 K, ±0.2 kcal/mol)

| isomer | relative enthalpy (kcal/mol) |
| --- | --- |
| CP(C)[C@@H]1S[C@@H]2SCC[C@H]2C[C@H]1CCO | 0.0 |
| CP(C)[C@@H]1S[C@@H]2SCC[C@@H]2C[C@H]1CCO | 0.4 |
| CP(C)[C@@H]1S[C@H]2SCC[C@@H]2C[C@@H]1CCO | 0.6 |
| CP(C)[C@@H]1S[C@@H]2SCC[C@@H]2C[C@@H]1CCO | 0.9 |